**Enthalpies of homolysis of Nc1ccc(C=COCBr)cc1 (calculated, gas phase, 298.15 K, machine-learned potential, ±2 kJ/mol)**

bond: radicals formed, enthalpy of homolysis (kJ/mol)
C-C: Nc1cc[c]cc1 + [CH]=COCBr, 495
C-H: Nc1[c]cc(C=COCBr)cc1 + [H], 474
C-H: Nc1c[c]c(C=COCBr)cc1 + [H], 471
C-H: Nc1ccc(C=[C]OCBr)cc1 + [H], 460
C-N: [NH2] + BrCOC=Cc1cc[c]cc1, 438
C-H: Nc1ccc([C]=COCBr)cc1 + [H], 429
C-O: [CH]=Cc1ccc(N)cc1 + [O]CBr, 411
C-H: Nc1ccc(C=CO[CH]Br)cc1 + [H], 406
N-H: [NH]c1ccc(C=COCBr)cc1 + [H], 371
C-Br: [CH2]OC=Cc1ccc(N)cc1 + [Br], 285
C-O: Nc1ccc(C=C[O])cc1 + [CH2]Br, 224